# Conformers (computed, isolated molecules, atoms numbered as in the SMILES, hydrogens last, machine-learned potential, ±0.4 kJ/mol)

## CC(=O)OOC(=O)Cc1ccc(C(F)(F)F)cc1

{"conformer": "1", "shape": "C1-C2-O4-O5 -177°; C2-O4-O5-C6 81°; O4-O5-C6-O7 0°; O5-C6-C8-C9 112°; C6-C8-C9-C10 126°", "energy_above_the_lowest_kj_per_mol": 0.0}
{"conformer": "2", "shape": "C1-C2-O4-O5 179°; C2-O4-O5-C6 82°; O4-O5-C6-O7 0°; O5-C6-C8-C9 118°; C6-C8-C9-C10 -49°", "energy_above_the_lowest_kj_per_mol": 0.3}
{"conformer": "3", "shape": "C1-C2-O4-O5 -177°; C2-O4-O5-C6 78°; O4-O5-C6-O7 1°; O5-C6-C8-C9 103°; C6-C8-C9-C10 -102°", "energy_above_the_lowest_kj_per_mol": 1.1}
{"conformer": "4", "shape": "C1-C2-O4-O5 177°; C2-O4-O5-C6 -77°; O4-O5-C6-O7 -3°; O5-C6-C8-C9 157°; C6-C8-C9-C10 68°", "energy_above_the_lowest_kj_per_mol": 1.1}
{"conformer": "5", "shape": "C1-C2-O4-O5 -178°; C2-O4-O5-C6 78°; O4-O5-C6-O7 -1°; O5-C6-C8-C9 47°; C6-C8-C9-C10 -139°", "energy_above_the_lowest_kj_per_mol": 2.7}

## CC(=O)OOC(=O)Cc1ccc(Cl)cc1

{"conformer": "1", "shape": "C1-C2-O4-O5 176°; C2-O4-O5-C6 -81°; O4-O5-C6-O7 0°; O5-C6-C8-C9 -113°; C6-C8-C9-C10 -127°", "energy_above_the_lowest_kj_per_mol": 0.0}
{"conformer": "2", "shape": "C1-C2-O4-O5 177°; C2-O4-O5-C6 -80°; O4-O5-C6-O7 2°; O5-C6-C8-C9 98°; C6-C8-C9-C10 69°", "energy_above_the_lowest_kj_per_mol": 0.7}
{"conformer": "3", "shape": "C1-C2-O4-O5 177°; C2-O4-O5-C6 -81°; O4-O5-C6-O7 3°; O5-C6-C8-C9 93°; C6-C8-C9-C10 68°", "energy_above_the_lowest_kj_per_mol": 0.9}
{"conformer": "4", "shape": "C1-C2-O4-O5 -177°; C2-O4-O5-C6 80°; O4-O5-C6-O7 1°; O5-C6-C8-C9 102°; C6-C8-C9-C10 -82°", "energy_above_the_lowest_kj_per_mol": 1.0}
{"conformer": "5", "shape": "C1-C2-O4-O5 -179°; C2-O4-O5-C6 78°; O4-O5-C6-O7 0°; O5-C6-C8-C9 45°; C6-C8-C9-C10 44°", "energy_above_the_lowest_kj_per_mol": 3.0}